Calculated bond lengths and angles (gas phase, atoms numbered as in the SMILES, hydrogens last)

CS(=O)(=O)[C@]1(CCO)[C@H]2OC[C@@H]3CCCC[C@H]3CC[C@H]2N[C@H]1C=O:

bond: length (Å)
C1-S2: 1.762
S2=O3: 1.437
S2=O4: 1.444
S2-C5: 1.808
C5-C6: 1.535
C6-C7: 1.530
C7-O8: 1.416
C5-C9: 1.561
C9-O10: 1.411
O10-C11: 1.424
C11-C12: 1.516
C12-C13: 1.529
C13-C14: 1.523
C14-C15: 1.522
C15-C16: 1.523
C16-C17: 1.530
C17-C18: 1.535
C18-C19: 1.543
C19-C20: 1.522
C20-N21: 1.465
N21-C22: 1.455
C22-C23: 1.508
C23=O24: 1.206
C22-C5: 1.583
C20-C9: 1.534
C17-C12: 1.534
C1-H25: 1.086
C1-H26: 1.088
C1-H27: 1.088
C6-H28: 1.090
C6-H29: 1.092
C7-H30: 1.090
C7-H31: 1.089
O8-H32: 0.963
C9-H33: 1.093
C11-H34: 1.094
C11-H35: 1.095
C12-H36: 1.097
C13-H37: 1.096
C13-H38: 1.092
C14-H39: 1.094
C14-H40: 1.091
C15-H41: 1.091
C15-H42: 1.094
C16-H43: 1.092
C16-H44: 1.096
C17-H45: 1.099
C18-H46: 1.092
C18-H47: 1.091
C19-H48: 1.090
C19-H49: 1.093
C20-H50: 1.093
N21-H51: 1.018
C22-H52: 1.091
C23-H53: 1.106

angle: value (degrees)
C1-S2-O3: 108.7
C1-S2-O4: 108.4
C1-S2-C5: 105.0
O3-S2-O4: 117.7
O3-S2-C5: 107.9
O4-S2-C5: 108.4
S2-C5-C6: 112.4
S2-C5-C9: 105.9
S2-C5-C22: 109.1
C6-C5-C9: 113.7
C6-C5-C22: 112.8
C9-C5-C22: 102.4
C5-C6-C7: 118.4
C6-C7-O8: 113.4

CS(=O)(=O)[C@]1(CCO)[C@@H](C=O)N[C@@H]2CC[C@H]3CCCC[C@@H]3CO[C@@H]21:

bond: length (Å)
C1-S2: 1.767
S2=O3: 1.444
S2=O4: 1.435
S2-C5: 1.808
C5-C6: 1.549
C6-C7: 1.525
C7-O8: 1.408
C5-C9: 1.544
C9-C10: 1.515
C10=O11: 1.206
C9-N12: 1.449
N12-C13: 1.471
C13-C14: 1.520
C14-C15: 1.532
C15-C16: 1.541
C16-C17: 1.539
C17-C18: 1.519
C18-C19: 1.519
C19-C20: 1.518
C20-C21: 1.538
C21-C22: 1.529
C22-O23: 1.422
O23-C24: 1.411
C24-C5: 1.540
C24-C13: 1.537
C21-C16: 1.540
C1-H25: 1.086
C1-H26: 1.089
C1-H27: 1.083
C6-H28: 1.092
C6-H29: 1.091
C7-H30: 1.096
C7-H31: 1.089
O8-H32: 0.965
C9-H33: 1.102
C10-H34: 1.103
N12-H35: 1.008
C13-H36: 1.096
C14-H37: 1.093
C14-H38: 1.090
C15-H39: 1.096
C15-H40: 1.092
C16-H41: 1.098
C17-H42: 1.092
C17-H43: 1.096
C18-H44: 1.091
C18-H45: 1.094
C19-H46: 1.094
C19-H47: 1.091
C20-H48: 1.096
C20-H49: 1.092
C21-H50: 1.097
C22-H51: 1.091
C22-H52: 1.094
C24-H53: 1.087

angle: value (degrees)
C1-S2-O3: 107.5
C1-S2-O4: 106.2
C1-S2-C5: 109.6
O3-S2-O4: 119.2
O3-S2-C5: 106.3
O4-S2-C5: 107.8
S2-C5-C6: 108.0
S2-C5-C9: 114.0
S2-C5-C24: 112.7
C6-C5-C9: 109.3
C6-C5-C24: 112.7
C9-C5-C24: 100.1
C5-C6-C7: 118.3
C6-C7-O8: 115.4

CS(=O)(=O)[C@]1(CCO)SC[C@H]([N+](=O)[O-])[C@H]1S(=O)(=O)c1ccc[nH]1:

bond: length (Å)
C1-S2: 1.761
S2=O3: 1.440
S2=O4: 1.436
S2-C5: 1.841
C5-C6: 1.539
C6-C7: 1.528
C7-O8: 1.413
C5-S9: 1.839
S9-C10: 1.798
C10-C11: 1.515
C11-N12: 1.506
N12=O13: 1.223
N12-O14: 1.218
C11-C15: 1.527
C15-S16: 1.812
S16=O17: 1.437
S16=O18: 1.432
S16-C19: 1.718
C19:C20: 1.382
C20:C21: 1.408
C21:C22: 1.382
C22:N23: 1.355
C15-C5: 1.565
N23:C19: 1.369
C1-H24: 1.089
C1-H25: 1.085
C1-H26: 1.087
C6-H27: 1.092
C6-H28: 1.089
C7-H29: 1.094
C7-H30: 1.089
O8-H31: 0.963
C10-H32: 1.088
C10-H33: 1.088
C11-H34: 1.086
C15-H35: 1.092
C20-H36: 1.076
C21-H37: 1.075
C22-H38: 1.075
N23-H39: 1.006

angle: value (degrees)
C1-S2-O3: 107.5
C1-S2-O4: 108.9
C1-S2-C5: 107.0
O3-S2-O4: 118.9
O3-S2-C5: 107.2
O4-S2-C5: 106.9
S2-C5-C6: 113.6
S2-C5-S9: 103.2
S2-C5-C15: 108.6
C6-C5-S9: 108.8
C6-C5-C15: 115.6
S9-C5-C15: 106.0
C5-C6-C7: 117.5
C6-C7-O8: 113.8

CS(=O)(=O)[C@]1(CCO)SC[C@H]([N+](=O)[O-])[C@@H]1S(=O)(=O)c1ccc[nH]1:

bond: length (Å)
C1-S2: 1.764
S2=O3: 1.436
S2=O4: 1.441
S2-C5: 1.863
C5-C6: 1.550
C6-C7: 1.518
C7-O8: 1.427
C5-S9: 1.834
S9-C10: 1.832
C10-C11: 1.522
C11-N12: 1.501
N12=O13: 1.219
N12-O14: 1.217
C11-C15: 1.530
C15-S16: 1.847
S16=O17: 1.432
S16=O18: 1.432
S16-C19: 1.720
C19:C20: 1.380
C20:C21: 1.411
C21:C22: 1.382
C22:N23: 1.357
C15-C5: 1.547
N23:C19: 1.369
C1-H24: 1.086
C1-H25: 1.089
C1-H26: 1.080
C6-H27: 1.086
C6-H28: 1.088
C7-H29: 1.092
C7-H30: 1.092
O8-H31: 0.959
C10-H32: 1.085
C10-H33: 1.086
C11-H34: 1.087
C15-H35: 1.087
C20-H36: 1.075
C21-H37: 1.075
C22-H38: 1.075
N23-H39: 1.009

angle: value (degrees)
C1-S2-O3: 105.3
C1-S2-O4: 111.0
C1-S2-C5: 109.8
O3-S2-O4: 117.4
O3-S2-C5: 106.3
O4-S2-C5: 106.9
S2-C5-C6: 104.0
S2-C5-S9: 111.8
S2-C5-C15: 116.0
C6-C5-S9: 109.0
C6-C5-C15: 111.3
S9-C5-C15: 104.7
C5-C6-C7: 116.2
C6-C7-O8: 107.3

CS(=O)(=O)[C@@]1(CN)CC[C@H](Cl)CC1:

bond: length (Å)
C1-S2: 1.771
S2=O3: 1.436
S2=O4: 1.439
S2-C5: 1.812
C5-C6: 1.538
C6-N7: 1.453
C5-C8: 1.536
C8-C9: 1.531
C9-C10: 1.516
C10-Cl11: 1.794
C10-C12: 1.515
C12-C13: 1.526
C13-C5: 1.536
C1-H14: 1.088
C1-H15: 1.085
C1-H16: 1.085
C6-H17: 1.098
C6-H18: 1.090
N7-H19: 1.010
N7-H20: 1.012
C8-H21: 1.092
C8-H22: 1.092
C9-H23: 1.089
C9-H24: 1.091
C10-H25: 1.090
C12-H26: 1.089
C12-H27: 1.091
C13-H28: 1.087
C13-H29: 1.092

angle: value (degrees)
C1-S2-O3: 106.8
C1-S2-O4: 107.0
C1-S2-C5: 106.7
O3-S2-O4: 119.4
O3-S2-C5: 108.3
O4-S2-C5: 108.0
S2-C5-C6: 109.7
S2-C5-C8: 108.5
S2-C5-C13: 104.8
C6-C5-C8: 110.7
C6-C5-C13: 112.8
C8-C5-C13: 110.2
C5-C6-N7: 113.1
C5-C8-C9: 112.4